Calculated reaction enthalpies from bond strengths (isolated molecules, 298.15 K, bond dissociation enthalpies in kJ/mol, from a machine-learned potential, ±2 kJ/mol)

Nc1coc(CO)n1 + CCl (chloromethane) -> C (methane) + Nc1nc(CO)oc1Cl
Broken: H-C in Nc1coc(CO)n1 492.2, C-Cl in CCl (chloromethane) 349.7
Formed: H-C in C (methane) 438.0, C-Cl in Nc1nc(CO)oc1Cl 411.0
ΔH = 841.9 - 849.0 = -7.1 kJ/mol